# Conformers of CS(=O)(=O)[C@@]12C[C@@H]1CC[C@H](/C=N/O)S2 (calculated, isolated molecules, atoms numbered as in the SMILES, hydrogens last, machine-learned potential, ±0.1 kcal/mol)

| conformer | shape | energy above the lowest (kcal/mol) |
| --- | --- | --- |
| 1 | C1-S2-C5-C6 93°; C9-C10-C11-N12 130°; C11-N12-O13-H27 180° | 0.00 |
| 2 | C1-S2-C5-C6 91°; C9-C10-C11-N12 -2°; C11-N12-O13-H27 -179° | 0.62 |
| 3 | C1-S2-C5-C6 -150°; C9-C10-C11-N12 124°; C11-N12-O13-H27 -179° | 0.98 |
| 4 | C1-S2-C5-C6 94°; C9-C10-C11-N12 125°; C11-N12-O13-H27 -179° | 1.37 |